Calculated bond lengths and angles (gas phase, atoms numbered as in the SMILES, hydrogens last)

C#C/N=C/C=C\c1ccc(OC)cc1:

| bond | length (Å) |
| --- | --- |
| C1#C2 | 1.209 |
| C2-N3 | 1.343 |
| N3=C4 | 1.291 |
| C4-C5 | 1.445 |
| C5=C6 | 1.349 |
| C6-C7 | 1.466 |
| C7:C8 | 1.394 |
| C8:C9 | 1.392 |
| C9:C10 | 1.393 |
| C10-O11 | 1.356 |
| O11-C12 | 1.415 |
| C10:C13 | 1.397 |
| C13:C14 | 1.382 |
| C14:C7 | 1.403 |

| angle | value (degrees) |
| --- | --- |
| C1-C2-N3 | 175.2 |
| C2-N3-C4 | 118.0 |
| N3-C4-C5 | 119.8 |
| C4-C5-C6 | 125.2 |
| C5-C6-C7 | 127.6 |
| C6-C7-C8 | 119.3 |
| C6-C7-C14 | 122.9 |
| C8-C7-C14 | 117.8 |
| C7-C8-C9 | 121.8 |
| C8-C9-C10 | 119.4 |
| C9-C10-O11 | 124.5 |
| C9-C10-C13 | 119.7 |
| O11-C10-C13 | 115.7 |
| C10-O11-C12 | 117.1 |

C#C/N=C\C=C/c1ccc(OC)cc1:

| bond | length (Å) |
| --- | --- |
| C1#C2 | 1.209 |
| C2-N3 | 1.343 |
| N3=C4 | 1.292 |
| C4-C5 | 1.449 |
| C5=C6 | 1.349 |
| C6-C7 | 1.465 |
| C7:C8 | 1.403 |
| C8:C9 | 1.380 |
| C9:C10 | 1.398 |
| C10-O11 | 1.355 |
| O11-C12 | 1.416 |
| C10:C13 | 1.392 |
| C13:C14 | 1.393 |
| C14:C7 | 1.394 |

| angle | value (degrees) |
| --- | --- |
| C1-C2-N3 | 174.2 |
| C2-N3-C4 | 119.7 |
| N3-C4-C5 | 125.9 |
| C4-C5-C6 | 125.0 |
| C5-C6-C7 | 127.8 |
| C6-C7-C8 | 119.1 |
| C6-C7-C14 | 123.1 |
| C8-C7-C14 | 117.8 |
| C7-C8-C9 | 121.3 |
| C8-C9-C10 | 120.0 |
| C9-C10-O11 | 115.8 |
| C9-C10-C13 | 119.7 |
| O11-C10-C13 | 124.5 |
| C10-O11-C12 | 117.0 |